Proton affinities, calculated (isolated molecules, 298.15 K, ±2 kJ/mol)

CC#CC(Cc1ccco1)OC(C)=O:

ion formed: atom, proton affinity (kJ/mol)
CC#CC(Cc1ccco1)OC(C)=[OH+]: O, 857
CC#CC(Cc1ccco1)[OH+]C(C)=O: O, 812

CC#CCC(C)OC(C)=O:

CC#CCC(C)OC(C)=[OH+]: O, 867
CC#CCC(C)[OH+]C(C)=O: O, 796

CC#CCC(OC(C)=O)C(C)=O:

CC#CCC(OC(C)=[OH+])C(C)=O: O, 861
CC#CCC([OH+]C(C)=O)C(C)=O: O, 804

CC(=O)CC(C)OC(C)=O:

CC(=O)CC(C)OC(C)=[OH+]: O, 896

CC(=O)CCC(OC(C)=O)P(C)C:

CC(=O)CCC(OC(C)=O)[PH+](C)C: P, 971
CC(=O)CCC(OC(C)=[OH+])P(C)C: O, 905
CC(=O)OC(CCC(C)=[OH+])P(C)C: O, 900

CC(=O)NC(C[Si](C)(C)C)OC(C)=O:

CC(=O)OC(C[Si](C)(C)C)NC(C)=[OH+]: O, 905